# Computed bonds broken and formed (isolated molecules, 298.15 K, bond dissociation enthalpies in kcal/mol, ±0.6 kcal/mol)

N#CCCN=Cc1ccc(C#N)cc1 + O → N#CCO + CN=Cc1ccc(C#N)cc1
Broken: C-C in N#CCCN=Cc1ccc(C#N)cc1 66.7, O-H in O 118.6
Formed: C-O in N#CCO 83.3, C-H in CN=Cc1ccc(C#N)cc1 83.8
ΔH = 185.3 - 167.1 = 18.2 kcal/mol

CC(C)c1ccccc1Cc1ccccc1 + O → Oc1ccccc1Cc1ccccc1 + CCC
Broken: C-C in CC(C)c1ccccc1Cc1ccccc1 100.7, O-H in O 118.6
Formed: C-O in Oc1ccccc1Cc1ccccc1 112.9, C-H in CCC 98.4
ΔH = 219.3 - 211.3 = 8.0 kcal/mol